Geometry and vibrations, calculated (isolated molecules, Å, at the energy minimum)

CP(C)/C=C\OCc1ccc(F)cc1, C11H14FOP

28
C11H14FOP
C -1.3864 3.0913 -1.3700
P 0.1996 2.4693 -0.6789
C 0.8694 4.0349 0.0102
C -0.3762 1.7186 0.8671
C -1.0610 0.5743 0.8960
O -1.4780 -0.0200 -0.2582
C -1.6108 -1.4313 -0.1630
C -0.2832 -2.1269 -0.0071
C -0.2060 -3.3415 0.6688
C 1.0047 -4.0136 0.7936
C 2.1332 -3.4376 0.2409
F 3.3103 -4.0733 0.3646
C 2.0948 -2.2266 -0.4259
C 0.8747 -1.5732 -0.5508
H -1.9295 3.7031 -0.6498
H -2.0007 2.2383 -1.6524
H -1.1810 3.6804 -2.2634
H 0.1425 4.5496 0.6397
H 1.1573 4.6928 -0.8087
H 1.7618 3.8203 0.5966
H -0.1239 2.1723 1.8173
H -1.3543 0.0716 1.8128
H -2.1026 -1.7313 -1.0863
H -2.2681 -1.6876 0.6734
H -1.0977 -3.7705 1.1081
H 1.0822 -4.9559 1.3148
H 3.0036 -1.8091 -0.8322
H 0.8253 -0.6184 -1.0575

Frequencies (harmonic, cm-1): 21, 30, 38, 60, 102, 135, 188, 205, 206, 212, 240, 271, 322, 328, 384, 421, 423, 469, 505, 557, 635, 651, 692, 709, 728, 735, 750, 768, 830, 831, 846, 856, 894, 924, 928, 952, 970, 984, 993, 1033, 1054, 1115, 1132, 1178, 1218, 1234, 1266, 1302, 1311, 1321, 1327, 1333, 1377, 1402, 1451, 1466, 1470, 1478, 1483, 1500, 1554, 1645, 1660, 1665, 3021, 3028, 3032, 3103, 3117, 3119, 3129, 3135, 3136, 3173, 3178, 3186, 3216, 3217
Zero-point energy: 140.9 kcal/mol
Entropy at 298.15 K (vibrations below 60 cm^-1 counted as 60): 512.4 J/(mol K)
Rotational constants (GHz): 1.200, 0.277, 0.243

CSc1nc(O)cc(N(C)C)n1, C7H11N3OS

23
C7H11N3OS
C 0.2601 3.1453 1.6189
S 1.5198 3.0227 0.3439
C 1.1617 1.4417 -0.3226
N 1.9750 1.0961 -1.3263
C 1.7330 -0.1019 -1.8426
O 2.5308 -0.5035 -2.8449
C 0.7276 -0.9511 -1.4125
C -0.0655 -0.4700 -0.3637
N -1.1075 -1.1825 0.1397
C -1.2925 -2.5524 -0.2854
C -1.7177 -0.7789 1.3924
N 0.1688 0.7386 0.1929
H -0.7324 3.1054 1.1806
H 0.3721 2.3470 2.3459
H 0.4158 4.1095 2.0975
H 3.1602 0.2134 -2.9854
H 0.5985 -1.9145 -1.8729
H -0.4604 -3.1965 0.0147
H -1.3998 -2.6069 -1.3674
H -2.2050 -2.9338 0.1629
H -2.7056 -1.2284 1.4550
H -1.1272 -1.0996 2.2556
H -1.8097 0.3005 1.4235

Frequencies (harmonic, cm-1): 60, 75, 90, 111, 134, 150, 167, 192, 224, 246, 256, 294, 377, 404, 460, 531, 542, 583, 605, 662, 711, 747, 767, 817, 870, 981, 984, 989, 991, 1055, 1090, 1134, 1159, 1182, 1221, 1255, 1318, 1330, 1356, 1391, 1443, 1458, 1466, 1468, 1484, 1493, 1501, 1514, 1521, 1559, 1612, 1658, 3009, 3015, 3058, 3092, 3108, 3146, 3154, 3159, 3171, 3256, 3783
Zero-point energy: 115.3 kcal/mol
Entropy at 298.15 K (vibrations below 60 cm^-1 counted as 60): 471.7 J/(mol K)
Rotational constants (GHz): 0.999, 0.690, 0.412

C=C(C)/C=N/Cc1ccc(F)cc1, C11H12FN

25
C11H12FN
C 0.1175 2.7102 -3.1274
C 0.7260 1.9445 -2.2124
C 2.0453 1.2763 -2.4354
C 0.0673 1.7411 -0.9196
N 0.5877 1.0198 -0.0095
C -0.1658 0.8740 1.2258
C -0.4686 -0.5789 1.4886
C -1.7769 -1.0130 1.6725
C -2.0614 -2.3545 1.9170
C -1.0103 -3.2475 1.9678
F -1.2708 -4.5465 2.1981
C 0.3047 -2.8541 1.7844
C 0.5673 -1.5126 1.5443
H 0.5579 2.8894 -4.0977
H -0.8382 3.1722 -2.9183
H 1.9483 0.1976 -2.3204
H 2.7675 1.6050 -1.6892
H 2.4277 1.4996 -3.4288
H -0.8991 2.2406 -0.7797
H -1.0995 1.4492 1.2107
H 0.4560 1.2659 2.0336
H -2.5890 -0.2998 1.6229
H -3.0722 -2.7053 2.0603
H 1.0940 -3.5896 1.8286
H 1.5845 -1.1838 1.3840

Frequencies (harmonic, cm-1): 15, 32, 54, 131, 160, 174, 192, 250, 314, 324, 393, 422, 426, 440, 489, 510, 545, 615, 646, 718, 720, 778, 830, 845, 853, 876, 928, 951, 971, 978, 996, 1020, 1036, 1043, 1070, 1071, 1115, 1176, 1230, 1238, 1263, 1319, 1328, 1340, 1364, 1392, 1423, 1448, 1454, 1480, 1495, 1498, 1552, 1646, 1659, 1672, 1700, 2988, 3008, 3047, 3059, 3115, 3138, 3146, 3181, 3195, 3216, 3216, 3238
Zero-point energy: 127.5 kcal/mol
Entropy at 298.15 K (vibrations below 60 cm^-1 counted as 60): 461.0 J/(mol K)
Rotational constants (GHz): 1.959, 0.310, 0.298

C=C(C)/C=N\Cc1ccc(F)cc1, C11H12FN

25
C11H12FN
C -1.4303 -1.6162 0.5779
C -1.4871 -0.9707 1.7463
C -2.5917 -1.1804 2.7409
C -0.4007 -0.0623 2.1927
N 0.1436 0.9226 1.5951
C -0.3199 1.3214 0.2728
C 0.6743 0.9366 -0.7962
C 0.2277 0.5112 -2.0447
C 1.1250 0.1874 -3.0582
C 2.4767 0.2917 -2.7942
F 3.3542 -0.0215 -3.7639
C 2.9586 0.7014 -1.5639
C 2.0476 1.0247 -0.5657
H -2.2038 -2.3182 0.2966
H -0.6029 -1.4789 -0.1046
H -3.3116 -1.9098 2.3768
H -3.1146 -0.2449 2.9436
H -2.1902 -1.5346 3.6918
H -0.0292 -0.2647 3.1984
H -1.2988 0.9092 0.0180
H -0.4067 2.4096 0.2967
H -0.8352 0.4275 -2.2314
H 0.7906 -0.1438 -4.0300
H 4.0243 0.7625 -1.4006
H 2.4000 1.3402 0.4058

Frequencies (harmonic, cm-1): 19, 41, 52, 106, 149, 179, 216, 279, 331, 364, 388, 405, 422, 430, 475, 517, 596, 635, 644, 712, 719, 783, 831, 843, 856, 890, 937, 947, 953, 977, 984, 1013, 1029, 1035, 1046, 1079, 1113, 1176, 1225, 1254, 1263, 1288, 1314, 1322, 1375, 1413, 1416, 1449, 1451, 1488, 1501, 1506, 1551, 1644, 1658, 1686, 1695, 3026, 3032, 3069, 3076, 3094, 3131, 3142, 3176, 3200, 3214, 3216, 3235
Zero-point energy: 127.6 kcal/mol
Entropy at 298.15 K (vibrations below 60 cm^-1 counted as 60): 459.1 J/(mol K)
Rotational constants (GHz): 2.028, 0.365, 0.340

N#CC[C@@H](N[C@@H]1CO1)C(=O)O, C6H8N2O3

19
C6H8N2O3
N 0.1831 -2.8880 -0.9852
C 0.7040 -2.1287 -0.2859
C 1.2629 -1.0804 0.5656
C 0.1501 -0.1096 0.9869
N -0.6605 0.4036 -0.1114
C -0.0557 1.4670 -0.8286
C -0.1661 1.5555 -2.2748
O 1.0754 1.1725 -1.6596
C -0.7419 -0.7439 2.0613
O -0.3149 -1.4985 2.8882
O -2.0136 -0.3424 2.0276
H 1.7064 -1.5272 1.4525
H 2.0236 -0.5484 -0.0017
H 0.6225 0.7471 1.4733
H -0.9108 -0.3515 -0.7432
H 0.0650 2.3673 -0.2390
H -0.6697 0.7584 -2.8085
H -0.1609 2.5220 -2.7596
H -2.0988 0.2252 1.2421

Frequencies (harmonic, cm-1): 45, 62, 82, 88, 132, 192, 244, 298, 364, 390, 402, 511, 533, 598, 630, 751, 761, 800, 825, 858, 894, 904, 975, 1005, 1055, 1099, 1155, 1158, 1176, 1209, 1222, 1256, 1288, 1318, 1337, 1364, 1416, 1422, 1464, 1525, 1555, 1848, 2296, 3060, 3089, 3116, 3146, 3160, 3214, 3487, 3618
Zero-point energy: 92.1 kcal/mol
Entropy at 298.15 K (vibrations below 60 cm^-1 counted as 60): 432.3 J/(mol K)
Rotational constants (GHz): 1.575, 0.832, 0.654

c1ccc2c(c1)CCC[C@@H]2CS[C@@H]1CC[C@@H]2CCCN[C@@H]21, C19H27NS

48
C19H27NS
C -5.1539 0.0082 0.3515
C -4.1315 -0.9293 0.4604
C -2.8170 -0.5357 0.2579
C -2.4920 0.7882 -0.0572
C -3.5211 1.7329 -0.1574
C -4.8416 1.3245 0.0481
C -3.2461 3.1942 -0.4283
C -1.8510 3.4500 -0.9788
C -0.8323 2.6712 -0.1581
C -1.0470 1.1653 -0.3140
C -0.5946 0.7061 -1.7162
S -0.1250 -1.0369 -1.8714
C 1.6260 -0.9363 -1.4363
C 2.3458 -2.2586 -1.7448
C 3.5728 -2.2734 -0.8052
C 3.4638 -1.0005 0.0576
C 4.0171 -1.1104 1.4763
C 3.1308 -1.9647 2.3788
C 1.6853 -1.5052 2.2752
N 1.2662 -1.6073 0.8855
C 1.9685 -0.6719 0.0285
H -6.1831 -0.2842 0.5051
H -4.3565 -1.9591 0.6999
H -2.0240 -1.2675 0.3298
H -5.6332 2.0599 -0.0306
H -4.0077 3.5855 -1.1044
H -3.3588 3.7421 0.5127
H -1.7990 3.1386 -2.0247
H -1.6312 4.5175 -0.9557
H 0.1880 2.9250 -0.4529
H -0.9409 2.9439 0.8955
H -0.4253 0.6513 0.4222
H 0.2652 1.2958 -2.0434
H -1.3940 0.8643 -2.4394
H 2.0598 -0.1306 -2.0351
H 1.6851 -3.0940 -1.5184
H 2.6124 -2.3200 -2.7982
H 3.5557 -3.1626 -0.1776
H 4.5108 -2.2831 -1.3591
H 3.9839 -0.1870 -0.4564
H 4.0808 -0.1057 1.9044
H 5.0348 -1.5054 1.4494
H 3.4762 -1.8980 3.4113
H 3.1793 -3.0137 2.0818
H 1.6034 -0.4747 2.6590
H 1.0358 -2.1360 2.8810
H 0.2670 -1.4913 0.7794
H 1.7922 0.3788 0.3120

Frequencies (harmonic, cm-1): 25, 31, 32, 67, 90, 112, 126, 139, 167, 190, 198, 228, 252, 316, 328, 338, 345, 357, 368, 385, 439, 454, 467, 485, 496, 553, 585, 587, 616, 627, 648, 722, 732, 760, 770, 783, 802, 819, 832, 846, 863, 878, 883, 886, 889, 910, 933, 944, 947, 965, 973, 978, 985, 998, 1026, 1030, 1035, 1059, 1078, 1092, 1101, 1102, 1117, 1131, 1137, 1171, 1174, 1175, 1184, 1191, 1208, 1208, 1216, 1228, 1229, 1242, 1268, 1269, 1277, 1284, 1296, 1302, 1305, 1324, 1328, 1337, 1345, 1355, 1367, 1369, 1372, 1374, 1382, 1383, 1396, 1399, 1413, 1457, 1474, 1481, 1484, 1487, 1488, 1493, 1497, 1507, 1508, 1510, 1528, 1624, 1652, 2922, 2928, 3014, 3015, 3021, 3027, 3031, 3035, 3037, 3042, 3051, 3061, 3066, 3069, 3071, 3072, 3085, 3087, 3092, 3101, 3103, 3123, 3163, 3180, 3191, 3204, 3530
Zero-point energy: 268.7 kcal/mol
Entropy at 298.15 K (vibrations below 60 cm^-1 counted as 60): 579.8 J/(mol K)
Rotational constants (GHz): 0.540, 0.157, 0.153